Distorted molecules: calculated forces (eV/Å, ±0.009) and positions (Å); atoms in the order of the SMILES, hydrogens last

## N#CC/C(CC(F)F)=N/O

Energy above the relaxed shape: 0.249 eV

atom  Fx (eV/Å)  Fy (eV/Å)  Fz (eV/Å)  x (Å)   y (Å)   z (Å)
N1    -0.027     0.008      -0.006     3.383   1.006   -0.362
C2    0.028      -0.003     0.012      2.256   1.183   -0.546
C3    0.005      -0.088     0.191      0.819   1.373   -0.758
C4    -0.026     -0.942     0.143      0.071   0.075   -0.624
C5    0.146      5.921      1.253      0.131   -0.780  0.646
C6    0.193      -0.638     -0.288     -1.095  -0.421  1.504
F7    0.307      -0.257     -0.231     -1.161  0.912   1.789
F8    -0.063     0.020      0.123      -0.989  -1.075  2.684
N9    -0.073     0.186      -0.046     -0.611  -0.271  -1.648
O10   0.054      -0.034     -0.023     -1.313  -1.458  -1.410
H11   0.008      0.008      -0.005     0.455   2.082   -0.012
H12   -0.033     -0.016     -0.009     0.647   1.787   -1.748
H13   0.109      -3.532     -0.682     0.167   -1.761  0.456
H14   -0.556     -0.688     -0.466     1.006   -0.408  1.240
H15   -0.063     0.054      0.038      -2.030  -0.708  1.029
H16   -0.012     0.002      -0.003     -1.735  -1.621  -2.256

## C=CO[C@@H](/C=C/CC(=O)O)c1ccc(C#N)cc1

Energy above the relaxed shape: 3.320 eV

atom  Fx (eV/Å)  Fy (eV/Å)  Fz (eV/Å)  x (Å)   y (Å)   z (Å)
C1    0.916      -0.262     3.664      -1.076  3.684   0.234
C2    -1.652     -1.404     -5.395     -1.071  3.176   -0.942
O3    0.201      1.296      1.784      -0.663  1.931   -1.432
C4    -0.221     -2.295     -1.223     -0.042  1.154   -0.420
C5    -2.956     -1.354     2.137      -1.057  0.418   0.419
C6    4.079      3.031      -4.309     -1.040  0.314   1.823
C7    0.527      -1.699     0.597      -1.932  -0.393  2.674
C8    -4.103     0.004      2.571      -1.217  -1.539  3.321
O9    6.976      -1.008     -1.982     -0.117  -1.823  3.255
O10   -7.737     10.743     -4.529     -1.932  -2.206  4.253
C11   -2.207     2.294      -1.776     0.832   0.110   -1.160
C12   4.047      -5.096     -0.244     1.360   -0.888  -0.467
C13   -2.603     3.805      2.696      2.196   -1.962  -1.173
C14   1.634      -2.986     3.389      2.316   -1.826  -2.529
C15   0.511      -0.734     -1.819     3.127   -2.799  -3.095
N16   0.580      -0.588     -0.101     3.710   -3.583  -3.705
C17   -3.316     5.953      -3.362     1.678   -0.903  -3.189
C18   1.249      -2.344     0.906      0.913   0.143   -2.578
H19   -0.173     0.552      0.151      -1.512  4.643   0.364
H20   -0.386     0.730      -0.853     -0.679  3.142   1.124
H21   0.902      -0.187     1.232      -1.612  3.647   -1.816
H22   0.555      0.941      0.709      0.615   1.717   0.189
H23   2.274      1.283      1.114      -1.982  -0.096  -0.154
H24   -1.541     -0.613     0.014      -0.077  0.788   2.221
H25   -2.049     -0.705     -0.611     -2.618  -0.816  2.016
H26   -0.780     0.861      0.505      -2.355  0.133   3.487
H27   5.474      -9.938     4.244      -1.621  -2.894  4.571
H28   -0.373     0.197      0.253      1.341   -0.990  0.603
H29   0.003      -0.214     0.160      2.717   -2.710  -0.611
H30   0.116      -0.530     0.295      1.759   -0.777  -4.271
H31   0.056      0.267      -0.218     0.364   0.857   -3.151

## NC[C@@H]1CC1=O

Energy above the relaxed shape: 0.342 eV

atom  Fx (eV/Å)  Fy (eV/Å)  Fz (eV/Å)  x (Å)   y (Å)   z (Å)
N1    -0.833     0.864      -0.599     0.514   1.073   1.122
C2    -2.658     1.337      1.049      -0.274  -0.159  1.093
C3    -0.868     -2.092     -1.207     -0.518  -0.605  -0.301
C4    0.249      -0.781     -1.198     0.716   -0.693  -1.257
C5    0.404      -1.436     2.375      -0.344  0.278   -1.496
O6    -0.641     1.690      -1.452     -0.776  1.224   -2.036
H7    0.912      -1.180     0.564      -0.076  1.875   0.778
H8    -0.014     0.089      0.043      0.788   1.286   2.069
H9    1.849      -0.224     -0.667     -1.344  -0.023  1.578
H10   0.438      -0.434     0.198      0.213   -0.915  1.676
H11   1.079      1.500      0.177      -1.243  -1.490  -0.411
H12   0.077      -0.003     -0.173     1.634   -0.304  -0.836
H13   0.008      0.671      0.892      0.794   -1.540  -1.980

## CO/C(CCl)=N\CC(C)(C)C

Energy above the relaxed shape: 6.205 eV

atom  Fx (eV/Å)  Fy (eV/Å)  Fz (eV/Å)  x (Å)   y (Å)   z (Å)
C1    -0.060     -1.132     9.405      0.157   3.366   -1.910
O2    1.580      2.945      -4.927     0.314   1.987   -1.231
C3    0.417      -2.713     6.411      -0.304  1.804   -0.141
C4    2.024      0.519      -4.550     -0.724  2.958   0.848
Cl5   -0.632     -0.512     -0.003     0.732   3.922   1.373
N6    -1.887     1.085      -0.891     -0.185  0.624   0.450
C7    7.238      1.189      17.336     0.283   -0.567  -0.469
C8    2.407      -5.100     2.101      0.065   -1.760  0.246
C9    1.588      3.213      5.002      0.669   -2.970  -0.699
C10   -2.146     -0.471     0.883      -1.341  -2.040  0.503
C11   3.624      1.334      -5.211     0.799   -1.855  1.682
H12   -0.895     -0.945     -1.193     0.597   4.134   -1.193
H13   4.213      -0.537     -7.008     0.547   3.360   -2.758
H14   -3.832     1.000      -0.186     -0.830  3.359   -2.068
H15   -0.246     0.354      0.460      -1.321  3.637   0.249
H16   -1.180     -1.078     2.396      -1.229  2.558   1.629
H17   5.208      0.478      -1.172     1.182   -0.189  -0.560
H18   -11.555    2.715      -17.067    -0.189  -0.415  -1.122
H19   -2.144     -0.047     -4.556     0.118   -2.934  -1.507
H20   0.477      0.164      -0.844     1.716   -2.746  -0.761
H21   -0.520     -1.838     1.091      0.619   -3.893  -0.235
H22   0.780      -0.689     -0.319     -1.887  -1.315  1.160
H23   -0.196     0.115      0.672      -1.409  -3.067  0.860
H24   -0.631     0.293      -1.289     -1.915  -2.106  -0.385
H25   -2.969     -0.048     1.496      1.998   -1.691  1.338
H26   -0.158     1.199      1.324      0.404   -1.072  2.243
H27   -0.506     -1.495     0.637      0.784   -2.802  2.116